Calculated positions (Å) and forces (kcal/mol/Å, ±0.2), distorted molecules. Atoms in the order of the SMILES, hydrogens last

## C=C(C)[C@@H](CC=O)CCC(=O)O

Energy above the relaxed shape: 127.1 kcal/mol

26
positions, forces
C -0.147 2.125 0.815 -145.4 -43.0 -105.9
C 0.449 1.079 0.373 148.8 -131.0 -15.7
C 2.004 0.748 0.927 -46.8 58.6 -40.5
C 0.008 -0.120 -0.674 6.8 66.4 63.0
C 0.905 -0.133 -1.925 -54.5 -12.9 -30.9
C 1.040 1.239 -2.665 205.2 -20.9 51.9
O 2.326 1.699 -2.746 -161.3 -44.4 -3.7
C -0.113 -1.574 0.054 81.8 78.9 -73.1
C -0.935 -1.357 1.268 -61.3 -124.8 -41.4
C -2.481 -1.159 1.004 232.0 -4.0 -340.9
O -3.000 -1.016 -0.096 7.6 -10.2 -6.9
O -3.027 -1.066 1.980 -196.8 27.1 362.4
H 0.172 2.720 1.536 26.7 65.1 65.0
H -1.247 2.122 0.271 54.2 23.6 43.5
H 2.243 1.566 1.600 4.2 -5.1 8.0
H 2.750 0.789 0.120 -11.5 3.3 -2.2
H 2.119 -0.197 1.358 -5.2 -31.2 22.1
H -0.985 0.335 -0.771 -8.7 -25.2 -28.4
H 0.399 -0.940 -2.572 12.5 30.5 6.7
H 1.848 -0.597 -1.698 16.2 11.5 1.8
H 0.224 1.856 -2.847 -32.7 24.9 -16.6
H -0.386 -2.101 -0.891 -21.6 -13.5 36.1
H 0.996 -1.929 0.236 -50.0 15.2 3.4
H -0.947 -2.426 1.652 -3.6 25.8 13.3
H -0.579 -0.743 2.015 19.7 34.1 28.0
H -3.953 -0.874 1.827 -16.5 1.5 1.1

## C#CCC[C@@](O)(COC)OC

Energy above the relaxed shape: 11.1 kcal/mol

25
positions, forces
C -3.315 -1.438 0.438 127.0 -5.1 -87.1
C -2.271 -1.482 -0.276 -92.7 -3.3 73.3
C -1.058 -1.639 -1.063 -8.8 9.4 -44.8
C -0.475 -0.312 -1.595 -50.9 7.6 17.7
C 0.259 0.436 -0.530 17.5 45.5 6.6
O 0.865 1.542 -1.189 -0.6 16.4 11.3
C -0.621 1.025 0.618 34.6 -41.6 10.2
O 0.104 2.017 1.320 -24.8 14.9 -34.5
C 0.756 1.585 2.446 27.0 -7.6 32.0
O 1.262 -0.318 0.092 -3.0 -9.2 12.9
C 2.255 -0.846 -0.765 3.7 -1.5 -3.3
H -4.171 -1.335 0.995 -31.1 3.3 20.0
H -0.286 -2.204 -0.598 10.4 -8.5 21.0
H -1.300 -2.224 -1.964 -4.9 1.1 6.2
H -1.312 0.344 -1.944 15.0 -12.5 5.6
H 0.135 -0.480 -2.443 18.6 -4.9 -15.7
H 1.041 2.235 -0.504 -6.1 -23.0 -14.9
H -0.863 0.190 1.299 -3.7 9.5 -4.8
H -1.503 1.438 0.203 -18.1 13.0 -7.1
H 1.540 0.854 2.207 -1.6 4.7 2.2
H 1.203 2.475 2.920 -2.9 -10.0 -4.6
H 0.084 1.118 3.173 -3.2 1.1 -1.7
H 1.849 -1.678 -1.366 5.1 5.8 2.5
H 2.639 -0.053 -1.431 -0.4 -10.9 7.1
H 3.039 -1.242 -0.099 -6.1 5.9 -10.1